## Computed isomers (isolated molecules, 298.15 K)

### C12H22ClN5O3 (±1.3 kJ/mol)

isomer	enthalpy above the lowest of these (kJ/mol)
NN[C@]12[C@H](O)CN[C@]1(Cl)CC[C@H](N)CN[C@@H]2C(=O)CC=O	0
NN[C@]12[C@H](C(=O)CC=O)NC[C@@H](N)CC[C@]1(Cl)NC[C@H]2O	24
NN[C@]12[C@@H](O)CN[C@@]1(Cl)CC[C@H](N)CN[C@H]2C(=O)CC=O	33
NN[C@]12[C@@H](O)CN[C@]1(Cl)CC[C@H](N)CN[C@H]2C(=O)CC=O	37

### C9H18Si (±0.8 kJ/mol)

isomer	enthalpy above the lowest of these (kJ/mol)
C=C(C)[C@H]1C[C@@H]1[Si](C)(C)C	0
C=C(C)[C@H]1C[C@H]1[Si](C)(C)C	6

### C13H25P (±1 kJ/mol)

isomer	enthalpy above the lowest of these (kJ/mol)
C[C@H]1CC[C@H]2CCC[C@@H](P(C)C)[C@H]2C1	0
C[C@H]1CC[C@H]2CCC[C@@H](P(C)C)[C@@H]2C1	4
C[C@H]1CC[C@H]2CCC[C@H](P(C)C)[C@@H]2C1	7
C[C@H]1CC[C@H]2CCC[C@H](P(C)C)[C@H]2C1	19

### C8H17PS (±1.9 kJ/mol)

isomer	enthalpy above the lowest of these (kJ/mol)
CP(C)C1(S)CCCCC1	0
CS[C@H]1CC[C@H](P(C)C)C1	26
CP(C)[C@H]1CCCCSC1	32
CP(C)CSCC1CCC1	109